# Conformers of CC(=O)C[C@H](C)C=O (computed, gas phase, atoms numbered as in the SMILES, hydrogens last, machine-learned potential, ±0.4 kJ/mol)

| conformer | shape | ΔE (kJ/mol) |
| --- | --- | --- |
| 1 | C1-C2-C4-C5 -147°; C2-C4-C5-C6 -173°; C4-C5-C7-O8 2° | 0.00 |
| 2 | C1-C2-C4-C5 -153°; C2-C4-C5-C6 -172°; C4-C5-C7-O8 4° | 0.01 |
| 3 | C1-C2-C4-C5 170°; C2-C4-C5-C6 -73°; C4-C5-C7-O8 -3° | 2.33 |
| 4 | C1-C2-C4-C5 -173°; C2-C4-C5-C6 67°; C4-C5-C7-O8 -43° | 5.17 |

18
CC(=O)C[C@H](C)C=O conformer 1, 0.00 kJ/mol
C 0.08 -0.37 2.71
C -0.45 -0.69 1.34
O -1.56 -1.15 1.16
C 0.48 -0.45 0.17
C -0.27 -0.02 -1.08
C 0.63 0.07 -2.31
C -0.93 1.32 -0.85
O -0.84 1.95 0.18
H 0.21 0.71 2.77
H -0.62 -0.71 3.47
H 1.05 -0.83 2.86
H 1.01 -1.39 -0.02
H 1.23 0.30 0.44
H -1.08 -0.73 -1.27
H 1.04 -0.91 -2.55
H 0.07 0.42 -3.18
H 1.46 0.76 -2.14
H -1.52 1.71 -1.70

18
CC(=O)C[C@H](C)C=O conformer 2, 0.01 kJ/mol
C -1.44 0.79 2.22
C -0.55 1.05 1.03
O 0.19 2.00 0.98
C -0.64 0.05 -0.11
C 0.66 -0.03 -0.90
C 0.53 -0.88 -2.16
C 1.76 -0.60 -0.04
O 1.60 -1.00 1.09
H -1.07 -0.09 2.74
H -1.43 1.64 2.88
H -2.46 0.57 1.89
H -1.45 0.38 -0.76
H -0.91 -0.93 0.28
H 0.98 0.98 -1.17
H -0.20 -0.44 -2.84
H 1.48 -0.95 -2.69
H 0.20 -1.89 -1.92
H 2.75 -0.65 -0.51

18
CC(=O)C[C@H](C)C=O conformer 3, 2.33 kJ/mol
C 1.98 1.74 -0.87
C 1.35 0.41 -0.55
O 1.75 -0.62 -1.03
C 0.18 0.45 0.41
C -0.57 -0.86 0.51
C -1.42 -1.15 -0.73
C -1.44 -0.92 1.73
O -1.50 -0.07 2.58
H 2.91 1.59 -1.42
H 1.29 2.33 -1.48
H 2.17 2.31 0.04
H -0.49 1.26 0.12
H 0.57 0.74 1.39
H 0.16 -1.68 0.61
H -0.78 -1.22 -1.61
H -2.15 -0.36 -0.89
H -1.95 -2.10 -0.63
H -2.06 -1.84 1.82

18
CC(=O)C[C@H](C)C=O conformer 4, 5.17 kJ/mol
C 1.90 -0.17 -1.85
C 0.70 0.20 -1.01
O -0.20 0.88 -1.45
C 0.69 -0.31 0.41
C -0.63 -0.03 1.12
C -1.81 -0.80 0.55
C -0.88 1.46 1.17
O -0.02 2.27 1.43
H 1.96 -1.25 -1.94
H 1.83 0.28 -2.83
H 2.81 0.16 -1.35
H 0.91 -1.38 0.41
H 1.51 0.18 0.93
H -0.50 -0.33 2.17
H -1.98 -0.53 -0.49
H -2.72 -0.57 1.11
H -1.64 -1.87 0.61
H -1.92 1.79 1.00